Calculated enthalpies of homolysis of COCOCC(C)(C)C (isolated molecules, 298.15 K, ±2 kJ/mol)

bond	radicals formed	enthalpy of homolysis (kJ/mol)
C-H	[CH2]C(C)(C)COCOC + [H]	429
C-H	CO[CH]OCC(C)(C)C + [H]	407
C-H	[CH2]OCOCC(C)(C)C + [H]	406
C-H	COCO[CH]C(C)(C)C + [H]	404
C-O	C[O] + [CH2]OCC(C)(C)C	372
C-C	COCOC[C](C)C + [CH3]	371
C-O	[CH2]OC + CC(C)(C)C[O]	369
C-O	COC[O] + [CH2]C(C)(C)C	362
C-C	[CH2]OCOC + C[C](C)C	358
C-O	[CH3] + CC(C)(C)COC[O]	349